**Heats of reaction (calculated, isolated molecules, 298.15 K, ±0.5 kcal/mol)**

reaction                                ΔH (kcal/mol)
SC1=NCCO1 + ClCl -> SC1=NC(Cl)CO1 + Cl  -30.8
OCCCOB(O)O + C -> CCO + CCOB(O)O        3.1
CNC1CC1OC + [H][H] -> CNCC(C)OC         -38.1
C#CCSCC=C + C -> C#CCSCC + C=C          6.4
CSC1CCCC1Br -> CSC1C=CCC1 + Br          16.1
O=C(CS)SCCF + C -> CCF + CSC(=O)CS      2.1